# Bonds broken and formed, computed (isolated molecules, 298.15 K, bond dissociation enthalpies in kcal/mol, ±0.6 kcal/mol)

CC(=O)c1c[nH]c2cc(-c3ccccc3)ccc12 + [H][H] (hydrogen) -> C (methane) + O=Cc1c[nH]c2cc(-c3ccccc3)ccc12: ΔH -6.3 kcal/mol
  broken: C-C in CC(=O)c1c[nH]c2cc(-c3ccccc3)ccc12 84.3, H-H in [H][H] (hydrogen) 104.1
  formed: C-H in C (methane) 104.7, C-H in O=Cc1c[nH]c2cc(-c3ccccc3)ccc12 90.0

O=CCC(O)c1ccc(Cl)cc1 + O (water) -> O=C(O)CC(O)c1ccc(Cl)cc1 + [H][H] (hydrogen): ΔH -5.9 kcal/mol
  broken: C-H in O=CCC(O)c1ccc(Cl)cc1 90.1, O-H in O (water) 118.6
  formed: C-O in O=C(O)CC(O)c1ccc(Cl)cc1 110.5, H-H in [H][H] (hydrogen) 104.1